One bond to hydrogen stretched or pressed, calculated positions (Å) and forces (kcal/mol/Å, ±0.2). Atoms in the order of the SMILES, hydrogens last

| molecule | bond | relaxed length (Å) | length (Å) | force on H, away from its neighbour (kcal/mol/Å) | energy above the relaxed shape (kcal/mol) |
| --- | --- | --- | --- | --- | --- |
| O[C@@H]1CC[C@H](Cl)CC1 | C7–H17 | 1.090 | 1.416 | -102.3 | 22.6 |

O[C@@H]1CC[C@H](Cl)CC1

| atom | x (Å) | y (Å) | z (Å) | Fx (kcal/mol/Å) | Fy (kcal/mol/Å) | Fz (kcal/mol/Å) |
| --- | --- | --- | --- | --- | --- | --- |
| O1 | 0.172 | 1.767 | -1.152 | -0.2 | 0.0 | -0.1 |
| C2 | -0.841 | 0.948 | -0.571 | 1.7 | 1.0 | 0.8 |
| C3 | -0.614 | 0.979 | 0.930 | -0.5 | 0.8 | -0.1 |
| C4 | 0.696 | 0.298 | 1.320 | -0.2 | 1.9 | -1.8 |
| C5 | 0.711 | -1.124 | 0.796 | -0.1 | -10.1 | -1.7 |
| Cl6 | 2.248 | -1.932 | 1.254 | -0.3 | 0.8 | 0.4 |
| C7 | 0.537 | -1.165 | -0.710 | -1.6 | -77.0 | -25.7 |
| C8 | -0.770 | -0.479 | -1.102 | -0.3 | -7.1 | -2.0 |
| H9 | 0.041 | 1.780 | -2.102 | 0.1 | 0.0 | 0.3 |
| H10 | -1.825 | 1.372 | -0.795 | 0.1 | -0.8 | -0.2 |
| H11 | -1.455 | 0.475 | 1.414 | 0.2 | 0.0 | 0.1 |
| H12 | -0.615 | 2.015 | 1.269 | 0.2 | -0.2 | 0.0 |
| H13 | 1.538 | 0.841 | 0.889 | -0.1 | 0.2 | 0.1 |
| H14 | 0.818 | 0.298 | 2.402 | 0.2 | -0.8 | -0.2 |
| H15 | -0.072 | -1.712 | 1.279 | 0.5 | 0.7 | -0.1 |
| H16 | 1.380 | -0.647 | -1.169 | 0.7 | -6.6 | -2.7 |
| H17 | 0.555 | -2.505 | -1.166 | -0.4 | 96.9 | 32.8 |
| H18 | -0.881 | -0.477 | -2.189 | 0.2 | 0.1 | 0.2 |
| H19 | -1.620 | -1.039 | -0.701 | 0.1 | 0.2 | -0.1 |